Computed enthalpies of isomers (isolated molecules, 298.15 K, machine-learned potential, ±0.02 eV):

**C7H9NO2**

isomer: ΔH relative to the lowest isomer listed (eV)
- C=CCC(=O)/N=C/[C@H]1CO1: 1.690
- C#C[C@H]1CN(C=O)CCO1: 1.475
- C/N=C(/CO)c1ccco1: 0.649
- c1nc2c(o1)CCCCO2: 0.103
- COC(=O)C/C=C/CC#N: 0.000

**C4H5NO4S**

- CS(=O)(=O)[C@H]1C=C1[N+](=O)[O-]: 3.772
- O=C(/C=C/[C@H](O)S)[N+](=O)[O-]: 1.445
- O=C(/C=C(\O)S)C[N+](=O)[O-]: 0.747
- CS(=O)(=O)c1cc(O)no1: 0.000